**Computed reaction thermochemistry (isolated molecules, 298.15 K, ±0.7 kcal/mol)**

reaction	type	reaction enthalpy (kcal/mol)
C=CN1CCC(c2ccccc2)C1 + chlorine (ClCl) ⇌ C=CN1CCC(Cl)(c2ccccc2)C1 + hydrogen chloride (Cl)	chlorination of a saturated carbon	-30.5
C=CN1CCC(c2ccccc2)C1 + hydrogen bromide (Br) ⇌ CC(Br)N1CCC(c2ccccc2)C1	addition of hydrogen bromide to the C=C bond	-20.8
C=CN1CCC(c2ccccc2)C1 + chlorine (ClCl) ⇌ C=CN1CCC(c2ccccc2Cl)C1 + hydrogen chloride (Cl)	chlorination of the aromatic ring	-29.0
C=CN1CCC(c2ccccc2)C1 + water (O) ⇌ OCCN1CCC(c2ccccc2)C1	addition of water to the C=C bond	-5.2
C=CN1CCC(c2ccccc2)C1 + 1,3-butadiene (C=CC=C) ⇌ C1=CCC(N2CCC(c3ccccc3)C2)CC1	Diels-Alder reaction with 1,3-butadiene	-35.1
C=CN1CCC(c2ccccc2)C1 + chlorine (ClCl) ⇌ C=CN1CCC(c2cccc(Cl)c2)C1 + hydrogen chloride (Cl)	chlorination of the aromatic ring	-29.8
C=CN1CCC(c2ccccc2)C1 + bromine (BrBr) ⇌ BrCC(Br)N1CCC(c2ccccc2)C1	addition of bromine to the C=C bond	-30.4
C=CN1CCC(c2ccccc2)C1 + nitric acid (O[N+](=O)[O-]) ⇌ C=CN1CCC(c2cccc([N+](=O)[O-])c2)C1 + water (O)	nitration of the aromatic ring with nitric acid	-31.1
CC(=O)C1CCN(C#N)C1 + hydroxylamine (NO) ⇌ CC(=NO)C1CCN(C#N)C1 + water (O)	oxime formation	-11.3
CC(=O)C1CCN(C#N)C1 + chlorine (ClCl) ⇌ CC(=O)C1CC(Cl)N(C#N)C1 + hydrogen chloride (Cl)	chlorination of a saturated carbon	-32.3
CC(=O)C1CCN(C#N)C1 + water (O) ⇌ CC(O)(O)C1CCN(C#N)C1	hydration of the carbonyl group	-7.0
CC(=O)C1CCN(C#N)C1 + methane (C) ⇌ ethane (CC) + N#CN1CCC(C=O)C1	exchange of groups with methane	9.8
CC(=O)C1CCN(C#N)C1 + chlorine (ClCl) ⇌ CC(=O)C1CCN(C#N)C1Cl + hydrogen chloride (Cl)	chlorination of a saturated carbon	-31.9
CC(=O)C1CCN(C#N)C1 + methylamine (CN) ⇌ CN=C(C)C1CCN(C#N)C1 + water (O)	imine formation with methylamine	-2.1
CC(=O)C1CCN(C#N)C1 + methanol (CO) ⇌ COC(C)(O)C1CCN(C#N)C1	addition of methanol to the carbonyl group	-9.5
CC(=O)C1CCN(C#N)C1 + hydrogen ([H][H]) ⇌ CC(O)C1CCN(C#N)C1	hydrogenation of the C=O bond	-15.3
CC(=O)C1CCN(C(C)(C)C)C1 + hydroxylamine (NO) ⇌ CC(=NO)C1CCN(C(C)(C)C)C1 + water (O)	oxime formation	-11.5
CC(=O)C1CCN(C(C)(C)C)C1 + hydrogen ([H][H]) ⇌ CC(O)C1CCN(C(C)(C)C)C1	hydrogenation of the C=O bond	-16.9
CC(=O)C1CCN(C(C)(C)C)C1 + chlorine (ClCl) ⇌ CC(=O)C1CCN(C(C)(C)CCl)C1 + hydrogen chloride (Cl)	chlorination of a saturated carbon	-28.3
CC(=O)C1CCN(C(C)(C)C)C1 + methanol (CO) ⇌ COC(C)(O)C1CCN(C(C)(C)C)C1	addition of methanol to the carbonyl group	-8.8
CC(=O)C1CCN(C(C)(C)C)C1 + methylamine (CN) ⇌ CN=C(C)C1CCN(C(C)(C)C)C1 + water (O)	imine formation with methylamine	-0.7
CC(=O)C1CCN(C(C)(C)C)C1 + chlorine (ClCl) ⇌ CC(=O)C1CN(C(C)(C)C)CC1Cl + hydrogen chloride (Cl)	chlorination of a saturated carbon	-29.7
CC(=O)C1CCN(C(C)(C)C)C1 + water (O) ⇌ CC(O)(O)C1CCN(C(C)(C)C)C1	hydration of the carbonyl group	-9.3
CC(=O)C1CCN(C(C)(C)C)C1 + hydrogen cyanide (C#N) ⇌ CC(O)(C#N)C1CCN(C(C)(C)C)C1	addition of hydrogen cyanide to the carbonyl group	-15.7
CC(=O)C1CCN(C(C)C)C1 + hydroxylamine (NO) ⇌ CC(=NO)C1CCN(C(C)C)C1 + water (O)	oxime formation	-9.9
CC(=O)C1CCN(C(C)C)C1 + methanol (CO) ⇌ COC(C)(O)C1CCN(C(C)C)C1	addition of methanol to the carbonyl group	-10.9
CC(=O)C1CCN(C(C)C)C1 + hydrogen ([H][H]) ⇌ CC(O)C1CCN(C(C)C)C1	hydrogenation of the C=O bond	-16.0
CC(=O)C1CCN(C(C)C)C1 + water (O) ⇌ CC(C)N1CCC(C(C)(O)O)C1	hydration of the carbonyl group	-9.0
CC(=O)C1CCN(C(C)C)C1 + methylamine (CN) ⇌ CN=C(C)C1CCN(C(C)C)C1 + water (O)	imine formation with methylamine	0.4
CC(=O)C1CCN(C(C)C)C1 + chlorine (ClCl) ⇌ CC(=O)C1CC(Cl)N(C(C)C)C1 + hydrogen chloride (Cl)	chlorination of a saturated carbon	-36.9
CC(=O)C1CCN(C(C)C)C1 + chlorine (ClCl) ⇌ CC(=O)C1CCN(C(C)CCl)C1 + hydrogen chloride (Cl)	chlorination of a saturated carbon	-27.6
CC(=O)C1CCN(C(C)C)C1 + methane (C) ⇌ CC1CCN(C(C)C)C1 + acetaldehyde (CC=O)	exchange of groups with methane	9.5
CC(=O)C1CCN(C(F)(F)F)C1 + methanol (CO) ⇌ COC(C)(O)C1CCN(C(F)(F)F)C1	addition of methanol to the carbonyl group	-11.2
CC(=O)C1CCN(C(F)(F)F)C1 + water (O) ⇌ CC(O)(O)C1CCN(C(F)(F)F)C1	hydration of the carbonyl group	-7.8
CC(=O)C1CCN(C(F)(F)F)C1 + chlorine (ClCl) ⇌ CC(=O)C1CC(Cl)N(C(F)(F)F)C1 + hydrogen chloride (Cl)	chlorination of a saturated carbon	-31.1
CC(=O)C1CCN(C(F)(F)F)C1 + methane (C) ⇌ ethane (CC) + O=CC1CCN(C(F)(F)F)C1	exchange of groups with methane	10.4
CC(=O)C1CCN(C(F)(F)F)C1 + methylamine (CN) ⇌ CN=C(C)C1CCN(C(F)(F)F)C1 + water (O)	imine formation with methylamine	-1.0
CC(=O)C1CCN(C(F)(F)F)C1 + hydroxylamine (NO) ⇌ CC(=NO)C1CCN(C(F)(F)F)C1 + water (O)	oxime formation	-11.6
CC(=O)C1CCN(C(F)(F)F)C1 + chlorine (ClCl) ⇌ CC(=O)C1CCN(C(F)(F)F)C1Cl + hydrogen chloride (Cl)	chlorination of a saturated carbon	-31.8
CC(=O)C1CCN(C(F)(F)F)C1 + hydrogen ([H][H]) ⇌ CC(O)C1CCN(C(F)(F)F)C1	hydrogenation of the C=O bond	-14.9
CC(=O)C1CCN(C(N)=O)C1 + hydroxylamine (NO) ⇌ CC(=NO)C1CCN(C(N)=O)C1 + water (O)	oxime formation	-10.9
CC(=O)C1CCN(C(N)=O)C1 + hydrogen cyanide (C#N) ⇌ CC(O)(C#N)C1CCN(C(N)=O)C1	addition of hydrogen cyanide to the carbonyl group	-10.8
CC(=O)C1CCN(C(N)=O)C1 + methylamine (CN) ⇌ CN=C(C)C1CCN(C(N)=O)C1 + water (O)	imine formation with methylamine	-0.6
CC(=O)C1CCN(C(N)=O)C1 + chlorine (ClCl) ⇌ CC(=O)C1CCN(C(N)=O)C1Cl + hydrogen chloride (Cl)	chlorination of a saturated carbon	-33.6
CC(=O)C1CCN(C(N)=O)C1 + methane (C) ⇌ ethane (CC) + NC(=O)N1CCC(C=O)C1	exchange of groups with methane	9.7
CC(=O)C1CCN(C(N)=O)C1 + chlorine (ClCl) ⇌ NC(=O)N1CCC(C(=O)CCl)C1 + hydrogen chloride (Cl)	chlorination of a saturated carbon	-25.6
CC(=O)C1CCN(C(N)=O)C1 + methanol (CO) ⇌ COC(C)(O)C1CCN(C(N)=O)C1	addition of methanol to the carbonyl group	-8.6
CC(=O)C1CCN(C(N)=O)C1 + water (O) ⇌ CC(=O)C1CCN(C(=O)O)C1 + ammonia (N)	hydrolysis of the C(=O)-N bond	-0.5
CC(=O)C1CCN(C)C1 + hydrogen ([H][H]) ⇌ CC(O)C1CCN(C)C1	hydrogenation of the C=O bond	-16.5
CC(=O)C1CCN(C)C1 + methane (C) ⇌ CC1CCN(C)C1 + acetaldehyde (CC=O)	exchange of groups with methane	9.5
CC(=O)C1CCN(C)C1 + methane (C) ⇌ ethane (CC) + CN1CCC(C=O)C1	exchange of groups with methane	9.7
CC(=O)C1CCN(C)C1 + methylamine (CN) ⇌ CN=C(C)C1CCN(C)C1 + water (O)	imine formation with methylamine	-0.5
CC(=O)C1CCN(C)C1 + hydrogen cyanide (C#N) ⇌ CN1CCC(C(C)(O)C#N)C1	addition of hydrogen cyanide to the carbonyl group	-14.9
CC(=O)C1CCN(C)C1 + hydroxylamine (NO) ⇌ CC(=NO)C1CCN(C)C1 + water (O)	oxime formation	-11.4
CC(=O)C1CCN(C)C1 + chlorine (ClCl) ⇌ CC(=O)C1CCN(C)C1Cl + hydrogen chloride (Cl)	chlorination of a saturated carbon	-36.4
CC(=O)C1CCN(C)C1 + water (O) ⇌ CN1CCC(C(C)(O)O)C1	hydration of the carbonyl group	-7.3
CC(=O)C1CCN(C=O)C1 + methylamine (CN) ⇌ CN=C(C)C1CCN(C=O)C1 + water (O)	imine formation with methylamine	-1.8
CC(=O)C1CCN(C=O)C1 + hydrogen peroxide (OO) ⇌ CC(=O)C1CCN(C(=O)O)C1 + water (O)	oxidation of the C(=O)-H group with hydrogen peroxide	-83.6
CC(=O)C1CCN(C=O)C1 + methane (C) ⇌ ethane (CC) + O=CC1CCN(C=O)C1	exchange of groups with methane	9.8
CC(=O)C1CCN(C=O)C1 + water (O) ⇌ CC(O)(O)C1CCN(C=O)C1	hydration of the carbonyl group	-5.7
CC(=O)C1CCN(C=O)C1 + chlorine (ClCl) ⇌ CC(=O)C1CCN(C=O)C1Cl + hydrogen chloride (Cl)	chlorination of a saturated carbon	-32.1
CC(=O)C1CCN(C=O)C1 + chlorine (ClCl) ⇌ CC(=O)C1CN(C=O)CC1Cl + hydrogen chloride (Cl)	chlorination of a saturated carbon	-29.2
CC(=O)C1CCN(C=O)C1 + hydrogen cyanide (C#N) ⇌ CC(O)(C#N)C1CCN(C=O)C1	addition of hydrogen cyanide to the carbonyl group	-11.1
CC(=O)C1CCN(C=O)C1 + hydroxylamine (NO) ⇌ CC(=NO)C1CCN(C=O)C1 + water (O)	oxime formation	-11.0
CC(=O)C1CCN(Cl)C1 + chlorine (ClCl) ⇌ CC(=O)C1CN(Cl)CC1Cl + hydrogen chloride (Cl)	chlorination of a saturated carbon	-28.6
CC(=O)C1CCN(Cl)C1 + methylamine (CN) ⇌ CN=C(C)C1CCN(Cl)C1 + water (O)	imine formation with methylamine	-0.6
CC(=O)C1CCN(Cl)C1 + methanol (CO) ⇌ COC(C)(O)C1CCN(Cl)C1	addition of methanol to the carbonyl group	-9.3
CC(=O)C1CCN(Cl)C1 + hydrogen ([H][H]) ⇌ CC(O)C1CCN(Cl)C1	hydrogenation of the C=O bond	-14.3
CC(=O)C1CCN(Cl)C1 + water (O) ⇌ CC(O)(O)C1CCN(Cl)C1	hydration of the carbonyl group	-8.0
CC(=O)C1CCN(Cl)C1 + hydroxylamine (NO) ⇌ CC(=NO)C1CCN(Cl)C1 + water (O)	oxime formation	-11.3
CC(=O)C1CCN(Cl)C1 + chlorine (ClCl) ⇌ O=C(CCl)C1CCN(Cl)C1 + hydrogen chloride (Cl)	chlorination of a saturated carbon	-24.8
CC(=O)C1CCN(Cl)C1 + methane (C) ⇌ CC1CCN(Cl)C1 + acetaldehyde (CC=O)	exchange of groups with methane	9.0
CC(=O)C1CCN(S)C1 + methane (C) ⇌ CC1CCN(S)C1 + acetaldehyde (CC=O)	exchange of groups with methane	9.1
CC(=O)C1CCN(S)C1 + hydrogen ([H][H]) ⇌ CC(O)C1CCN(S)C1	hydrogenation of the C=O bond	-14.1
CC(=O)C1CCN(S)C1 + chlorine (ClCl) ⇌ O=C(CCl)C1CCN(S)C1 + hydrogen chloride (Cl)	chlorination of a saturated carbon	-24.6
CC(=O)C1CCN(S)C1 + water (O) ⇌ CC(O)(O)C1CCN(S)C1	hydration of the carbonyl group	-5.7
CC(=O)C1CCN(S)C1 + methylamine (CN) ⇌ CN=C(C)C1CCN(S)C1 + water (O)	imine formation with methylamine	-0.6
CC(=O)C1CCN(S)C1 + chlorine (ClCl) ⇌ CC(=O)C1CCN(S)C1Cl + hydrogen chloride (Cl)	chlorination of a saturated carbon	-35.0
CC(=O)C1CCN(S)C1 + hydroxylamine (NO) ⇌ CC(=NO)C1CCN(S)C1 + water (O)	oxime formation	-10.7
CC(=O)C1CCN(S)C1 + methanol (CO) ⇌ COC(C)(O)C1CCN(S)C1	addition of methanol to the carbonyl group	-7.2
CC(=O)C1CCNC1 + methane (C) ⇌ ethane (CC) + O=CC1CCNC1	exchange of groups with methane	9.7
CC(=O)C1CCNC1 + methane (C) ⇌ CC1CCNC1 + acetaldehyde (CC=O)	exchange of groups with methane	9.7
CC(=O)C1CCNC1 + hydroxylamine (NO) ⇌ CC(=NO)C1CCNC1 + water (O)	oxime formation	-10.7
CC(=O)C1CCNC1 + chlorine (ClCl) ⇌ CC(=O)C1(Cl)CCNC1 + hydrogen chloride (Cl)	chlorination of a saturated carbon	-30.4
CC(=O)C1CCNC1 + water (O) ⇌ CC(O)(O)C1CCNC1	hydration of the carbonyl group	-8.7
CC(=O)C1CCNC1 + hydrogen cyanide (C#N) ⇌ CC(O)(C#N)C1CCNC1	addition of hydrogen cyanide to the carbonyl group	-13.6
CC(=O)C1CCNC1 + chlorine (ClCl) ⇌ O=C(CCl)C1CCNC1 + hydrogen chloride (Cl)	chlorination of a saturated carbon	-25.4
CC(=O)C1CCNC1 + methanol (CO) ⇌ COC(C)(O)C1CCNC1	addition of methanol to the carbonyl group	-10.4
CC(=O)N1CCC(C#N)C1 + chlorine (ClCl) ⇌ CC(=O)N1CCC(Cl)(C#N)C1 + hydrogen chloride (Cl)	chlorination of a saturated carbon	-25.7
CC(=O)N1CCC(C#N)C1 + chlorine (ClCl) ⇌ CC(=O)N1CCC(C#N)C1Cl + hydrogen chloride (Cl)	chlorination of a saturated carbon	-32.0
CC(=O)N1CCC(C#N)C1 + methane (C) ⇌ hydrogen cyanide (C#N) + CC(=O)N1CCC(C)C1	exchange of groups with methane	7.4
CC(=O)N1CCC(C#N)C1 + water (O) ⇌ CC(=O)N1CCC(C(N)=O)C1	addition of water to the C≡N bond	-18.8